**Calculated deprotonation enthalpies (isolated molecules, 298.15 K, from a machine-learned potential, ±1.9 kJ/mol)**

**CC(=O)C(=C=O)CO**

ion formed,atom,deprotonation enthalpy (kJ/mol)
[CH2-]C(=O)C(=C=O)CO,C,1482
CC(=O)C(=C=O)C[O-],O,1504

**CC(=O)CC(F)=C=O**

ion formed,atom,deprotonation enthalpy (kJ/mol)
CC(=O)[CH-]C(F)=C=O,C,1431
[CH2-]C(=O)CC(F)=C=O,C,1502